## Bond dissociation enthalpy by substituent, computed (isolated molecules, 298.15 K, machine-learned potential, ±0.5 kcal/mol)

| substituent | molecule | product | bond dissociation enthalpy (kcal/mol) |
| --- | --- | --- | --- |
| silyl | CC(=O)NCN(C=O)C[SiH3] | CC(=O)NC[N]C[SiH3] + [CH]=O | 92.2 |
| tert-butyl | CC(=O)NCN(C=O)CC(C)(C)C | CC(=O)NC[N]CC(C)(C)C + [CH]=O | 95.7 |
| H | CC(=O)NCN(C)C=O | C[N]CNC(C)=O + [CH]=O | 95.9 |
| aminomethyl | CC(=O)NCN(C=O)CCN | CC(=O)NC[N]CCN + [CH]=O | 96.3 |
| cyanomethyl | CC(=O)NCN(C=O)CCC#N | CC(=O)NC[N]CCC#N + [CH]=O | 96.9 |
| acetyl | CC(=O)CN(C=O)CNC(C)=O | CC(=O)C[N]CNC(C)=O + [CH]=O | 99.0 |

| substituent | molecule | product | bond dissociation enthalpy (kcal/mol) |
| --- | --- | --- | --- |
| phenyl | C=CCCOC(=O)Cc1ccccc1 | C=CCCOC(=O)[CH]c1ccccc1 + [H] | 85.7 |
| ethynyl | C#CCC(=O)OCCC=C | C#C[CH]C(=O)OCCC=C + [H] | 86.1 |
| methoxy | C=CCCOC(=O)COC | C=CCCOC(=O)[CH]OC + [H] | 87.9 |
| acetyl | C=CCCOC(=O)CC(C)=O | C=CCCOC(=O)[CH]C(C)=O + [H] | 92.3 |
| oxiranyl | C=CCCOC(=O)CC1CO1 | C=CCCOC(=O)[CH]C1CO1 + [H] | 93.0 |
| carbamoyl | C=CCCOC(=O)CC(N)=O | C=CCCOC(=O)[CH]C(N)=O + [H] | 93.2 |
| H | C=CCCOC(C)=O | [CH2]C(=O)OCCC=C + [H] | 98.6 |